Computed bond strengths of CC(C)CC(N)CCl (gas phase, 298.15 K, ±0.5 kcal/mol)

bond: radicals formed, bond dissociation enthalpy (kcal/mol)
C-C: [CH2]C(C)C + N[CH]CCl, 80.2
C-C: CC(C)C[CH]N + [CH2]Cl, 82.7
C-N: CC(C)C[CH]CCl + [NH2] (amino radical), 85.6
C-Cl: [CH2]C(N)CC(C)C + [Cl] (chlorine atom), 86.4
C-C: C[CH]C (isopropyl radical) + [CH2]C(N)CCl, 87.7
C-C: [CH3] (methyl radical) + C[CH]CC(N)CCl, 88.3
C-H: CC(C)C[C](N)CCl + [H] (hydrogen atom), 88.7
C-H: C[C](C)CC(N)CCl + [H] (hydrogen atom), 96.6
C-H: CC(C)CC(N)[CH]Cl + [H] (hydrogen atom), 98.4
C-H: CC(C)[CH]C(N)CCl + [H] (hydrogen atom), 100.4
N-H: CC(C)CC([NH])CCl + [H] (hydrogen atom), 101.3
C-H: [CH2]C(C)CC(N)CCl + [H] (hydrogen atom), 101.9